Proton affinities of CSN1CCN(C(=O)O)CC1 (calculated, isolated molecules, 298.15 K, machine-learned potential, ±0.5 kcal/mol):

ion formed,atom,proton affinity (kcal/mol)
CS[NH+]1CCN(C(=O)O)CC1,N,215.7
CSN1CCN(C(O)=[OH+])CC1,O,206.1
C[SH+]N1CCN(C(=O)O)CC1,S,200.5